# Calculated vibrations (isolated molecules, harmonic)

## CCc1cc(C)cc(NC)c1, C10H15N

Harmonic vibrations (cm^-1): 32, 43, 84, 133, 174, 201, 214, 227, 264, 290, 310, 358, 464, 485, 512, 537, 570, 635, 649, 712, 794, 846, 864, 870, 912, 963, 1009, 1011, 1036, 1061, 1080, 1092, 1119, 1155, 1176, 1192, 1221, 1271, 1308, 1331, 1352, 1386, 1411, 1416, 1449, 1467, 1481, 1495, 1496, 1497, 1503, 1514, 1520, 1531, 1552, 1653, 1658, 2996, 3036, 3037, 3040, 3081, 3081, 3102, 3115, 3119, 3125, 3135, 3151, 3162, 3190, 3622
Zero-point energy: 6.235 eV
Entropy at 298.15 K (vibrations below 60 cm^-1 counted as 60): 449.4 J/(mol K)
Rotational constants (GHz): 1.478, 0.774, 0.535

## CCc1cc(C)oc1C[C@@H]1CCOC1, C12H18O2

Harmonic vibrations (cm^-1): 32, 41, 60, 69, 91, 121, 146, 155, 196, 217, 261, 279, 288, 334, 390, 445, 474, 584, 634, 649, 683, 700, 735, 785, 812, 816, 831, 869, 919, 928, 937, 978, 982, 1003, 1019, 1020, 1045, 1067, 1083, 1092, 1112, 1130, 1163, 1182, 1205, 1219, 1232, 1249, 1272, 1283, 1303, 1306, 1331, 1350, 1362, 1365, 1390, 1403, 1412, 1421, 1434, 1480, 1484, 1494, 1497, 1503, 1505, 1513, 1525, 1541, 1635, 1689, 3003, 3034, 3035, 3036, 3038, 3044, 3060, 3075, 3077, 3083, 3094, 3099, 3108, 3114, 3116, 3117, 3142, 3244
Zero-point energy: 7.642 eV
Entropy at 298.15 K (vibrations below 60 cm^-1 counted as 60): 505.6 J/(mol K)
Rotational constants (GHz): 1.035, 0.463, 0.363

## CCc1cc(C=O)[nH]c1O, C7H9NO2

Harmonic vibrations (cm^-1): 33, 84, 153, 167, 200, 228, 264, 284, 342, 397, 452, 520, 542, 629, 649, 707, 715, 787, 815, 839, 980, 1003, 1020, 1054, 1094, 1153, 1180, 1221, 1272, 1304, 1352, 1382, 1406, 1417, 1457, 1496, 1504, 1512, 1532, 1594, 1641, 1709, 2966, 3013, 3037, 3078, 3113, 3123, 3239, 3655, 3845
Zero-point energy: 4.163 eV
Entropy at 298.15 K (vibrations below 60 cm^-1 counted as 60): 409.5 J/(mol K)
Rotational constants (GHz): 2.784, 0.808, 0.662

## CCc1cc(C=O)c(CCCc2cc(C(=O)C/C=N\O)c[nH]2)[nH]1, C17H21N3O3

Harmonic vibrations (cm^-1): 15, 19, 24, 28, 44, 48, 56, 63, 80, 92, 103, 149, 154, 176, 189, 203, 232, 254, 258, 269, 303, 309, 334, 375, 393, 400, 418, 478, 483, 493, 511, 535, 568, 599, 607, 645, 661, 671, 678, 689, 711, 744, 774, 785, 789, 802, 819, 829, 850, 862, 882, 910, 957, 965, 973, 976, 997, 1014, 1021, 1030, 1038, 1073, 1086, 1096, 1110, 1136, 1146, 1166, 1178, 1191, 1204, 1218, 1254, 1267, 1282, 1292, 1302, 1325, 1336, 1355, 1363, 1370, 1379, 1384, 1402, 1416, 1422, 1441, 1441, 1446, 1456, 1478, 1489, 1490, 1500, 1504, 1510, 1511, 1560, 1567, 1627, 1638, 1712, 1721, 1730, 2927, 3025, 3031, 3034, 3038, 3040, 3040, 3074, 3089, 3091, 3100, 3107, 3118, 3126, 3212, 3239, 3251, 3263, 3617, 3666, 3846
Zero-point energy: 9.847 eV
Entropy at 298.15 K (vibrations below 60 cm^-1 counted as 60): 680.3 J/(mol K)
Rotational constants (GHz): 0.442, 0.119, 0.099

## CCc1cc(CC(=O)[C@@H]2CCNC2)nc(CN)n1, C13H20N4O

Harmonic vibrations (cm^-1): 15, 26, 30, 37, 46, 48, 68, 124, 157, 181, 198, 208, 223, 245, 258, 283, 307, 325, 359, 384, 477, 504, 544, 568, 588, 621, 638, 696, 720, 771, 777, 798, 818, 852, 857, 876, 885, 910, 915, 957, 958, 962, 992, 1003, 1009, 1019, 1036, 1038, 1084, 1094, 1096, 1108, 1119, 1135, 1170, 1189, 1200, 1210, 1221, 1248, 1270, 1282, 1286, 1295, 1309, 1327, 1340, 1345, 1365, 1370, 1397, 1407, 1417, 1456, 1471, 1477, 1478, 1490, 1493, 1496, 1505, 1511, 1514, 1517, 1600, 1634, 1644, 1758, 2960, 3043, 3045, 3049, 3053, 3056, 3065, 3091, 3101, 3108, 3108, 3121, 3122, 3128, 3135, 3138, 3195, 3506, 3512, 3604
Zero-point energy: 8.913 eV
Entropy at 298.15 K (vibrations below 60 cm^-1 counted as 60): 580.5 J/(mol K)
Rotational constants (GHz): 0.538, 0.274, 0.238